Effects of one substituent, computed (gas phase, 298.15 K, from a machine-learned potential, ±2 kJ/mol)

Bond dissociation enthalpy:

substituent: molecule, product, bond dissociation enthalpy (kJ/mol)
phenyl: NC(CCO)Cc1ccccc1, N[CH]CCO + [CH2]c1ccccc1, 305
cyclopropyl: NC(CCO)CC1CC1, N[CH]CCO + [CH2]C1CC1, 342
isopropyl: CC(C)CC(N)CCO, [CH2]C(C)C + N[CH]CCO, 349
hydroxymethyl: NC(CCO)CCO, N[CH]CCO + [CH2]CO, 354
fluoro: NC(CF)CCO, N[CH]CCO + [CH2]F, 365

trifluoromethyl: NC(=O)CNC(=O)C(N)C(F)(F)F, NC(=O)CN[C]=O + N[CH]C(F)(F)F, 333
chloromethyl: NC(=O)CNC(=O)C(N)CCl, NC(=O)CN[C]=O + N[CH]CCl, 342
cyclopropyl: NC(=O)CNC(=O)C(N)C1CC1, NC(=O)CN[C]=O + N[CH]C1CC1, 352
ethyl: CCC(N)C(=O)NCC(N)=O, CC[CH]N + NC(=O)CN[C]=O, 356
acetamido: CC(=O)NC(N)C(=O)NCC(N)=O, CC(=O)N[CH]N + NC(=O)CN[C]=O, 364

Proton affinity:

substituent: molecule, product, proton affinity (kJ/mol)
fluoro: Fc1ccnc(Br)n1, Fc1ccnc(Br)[nH+]1, 831
acetyl: CC(=O)c1ccnc(Br)n1, CC(=O)c1ccnc(Br)[nH+]1, 877
ethynyl: C#Cc1ccnc(Br)n1, C#Cc1ccnc(Br)[nH+]1, 881
ethyl: CCc1ccnc(Br)n1, CCc1ccnc(Br)[nH+]1, 897
aminomethyl: NCc1ccnc(Br)n1, NCc1ccnc(Br)[nH+]1, 925